A relaxed molecule, calculated positions (Å). Atoms in no particular order

atom  x (Å)   y (Å)   z (Å)
H1    1.218   0.335   1.963
H2    2.814   -2.211  -1.187
C3    2.156   -1.439  -0.820
C4    -1.998  1.153   -0.028
H5    -1.877  -0.972  -0.131
C6    -0.567  1.608   0.254
C7    1.259   -0.008  0.940
C8    2.202   -1.068  0.593
O9    2.952   -1.590  1.404
O10   0.451   0.154   -1.285
C11   0.448   0.543   0.019
C12   1.310   -0.826  -1.658
H13   1.220   -1.039  -2.711
H14   -0.368  2.474   -0.375
H15   -0.513  1.916   1.299
O16   -2.768  1.886   -0.599
C17   -2.391  -0.215  0.461
H18   -2.083  -0.357  1.498
H19   -3.464  -0.342  0.362

Bonds of each atom but hydrogen, with their lengths:
C3: H2 1.079, C8 1.462, C12 1.339
C4: C6 1.528, O16 1.207, C17 1.505
C6: C4 1.528, C11 1.490, H14 1.089, H15 1.091
C7: H1 1.080, C8 1.461, C11 1.345
C8: C3 1.462, C7 1.461, O9 1.222
O9: C8 1.222
O10: C11 1.361, C12 1.356
C11: C6 1.490, C7 1.345, O10 1.361
C12: C3 1.339, O10 1.356, H13 1.078
O16: C4 1.207
C17: C4 1.505, H5 1.090, H18 1.091, H19 1.085

Double bonds: C4=O16, C8=O9
Aromatic bonds: C3:C8, C3:C12, C7:C8, C7:C11, O10:C11, O10:C12

SMILES: CC(=O)Cc1cc(=O)cco1

Atoms in the order of the SMILES: C17, C4, O16, C6, C11, C7, C8, O9, C3, C12, O10